(AgI)2 clusters (±0.5 kcal/mol), computed

isomer,shape,neighbours per atom,relative energy (kcal/mol)
A,flat,2.0,0
B,flat,1.5,64
C,flat,1.5,77

Isomer A (Å):
atom,x,y,z
Ag,-2.775,-1.692,0.642
I,-1.453,0.652,0.264
I,-4.854,-1.783,2.388
Ag,-3.535,0.561,2.006

Neighbours:
Ag: 2 with 2 I
I: 2 with 2 Ag

Isomer B (Å):
I (0.65, 0.12, 2.90); Ag (-0.16, -0.22, 0.28); I (0.99, -0.90, 5.65); Ag (0.84, 2.12, 1.01)

Neighbours:
Ag: 2 with 1 I
I: 1 with 2 Ag and 1 I, 1 with 1 I

Isomer C (Å):
I (1.80, -1.26, -4.55); I (-0.35, 0.04, -3.67); Ag (2.75, -1.50, -1.92); Ag (3.52, -1.57, 0.49)

Neighbours:
Ag: 1 with 1 Ag and 1 I, 1 with 1 Ag
I: 1 with 1 Ag and 1 I, 1 with 1 I


(CdTe)6 clusters (from a machine-learned potential, ±0.05 eV)

{"isomer": "A", "shape": "round", "neighbours per atom": "3.0", "relative energy (eV)": "0.0"}
{"isomer": "B", "shape": "compact", "neighbours per atom": "2.7", "relative energy (eV)": "0.8"}
{"isomer": "C", "shape": "compact", "neighbours per atom": "3.3", "relative energy (eV)": "1.1"}
{"isomer": "D", "shape": "compact", "neighbours per atom": "2.8", "relative energy (eV)": "1.2"}
{"isomer": "E", "shape": "round", "neighbours per atom": "2.8", "relative energy (eV)": "1.2"}
{"isomer": "F", "shape": "long", "neighbours per atom": "2.3", "relative energy (eV)": "1.4"}

Isomer A (Å):
Cd -0.742 0.183 1.167
Cd 2.449 -1.911 0.564
Cd 2.044 -1.602 -2.639
Te -2.688 -1.181 -0.192
Te -0.301 2.552 -0.468
Cd -1.154 0.475 -2.033
Te 1.610 -3.984 -1.012
Te 3.994 -0.254 -1.272
Cd -0.762 -2.685 -1.426
Te -0.337 -1.296 -3.953
Cd 2.069 1.251 -0.042
Te 1.637 -0.136 2.482

Neighbours:
Cd: 6 with 3 Te
Te: 6 with 3 Cd

Isomer B (Å):
Cd -0.449 2.398 0.875
Te 2.228 -1.327 0.612
Cd 2.200 1.022 1.861
Cd 1.115 -0.071 -1.564
Te -1.207 -4.312 1.116
Cd -0.586 -1.664 1.293
Te 1.283 3.273 2.774
Te -2.434 0.402 1.138
Cd -1.047 -3.376 -1.306
Cd -1.870 0.385 -1.554
Te 0.017 2.451 -1.900
Te -0.721 -1.567 -3.220

Neighbours:
Cd: 4 with 3 Te, 2 with 2 Te
Te: 4 with 3 Cd, 2 with 2 Cd

Isomer C (Å):
Cd (0.35, 0.36, 0.32); Te (-0.41, -0.35, 2.88); Cd (0.37, 0.37, 5.43); Te (-0.21, 3.08, 0.08); Cd (0.23, 2.65, 2.87); Te (-0.19, 3.09, 5.66); Te (3.06, -0.23, 0.09); Cd (2.62, 0.23, 2.86); Te (3.09, -0.22, 5.64); Cd (2.50, 2.49, 0.30); Te (3.25, 3.26, 2.85); Cd (2.52, 2.50, 5.41)

Neighbours:
Cd: 4 with 3 Te, 2 with 4 Te
Te: 4 with 3 Cd, 2 with 4 Cd


(LiNC)3 clusters (±0.05 eV)

{"isomer": "A", "shape": "flat", "neighbours per atom": "2.0", "relative energy (eV)": "0.0"}
{"isomer": "B", "shape": "flat", "neighbours per atom": "2.0", "relative energy (eV)": "0.3"}
{"isomer": "C", "shape": "flattened", "neighbours per atom": "1.8", "relative energy (eV)": "0.6"}
{"isomer": "D", "shape": "flattened", "neighbours per atom": "2.2", "relative energy (eV)": "0.7"}

Isomer A (Å):
C (-1.69, 0.29, -1.94); Li (0.85, 0.91, -0.92); C (1.30, -0.13, 0.78); Li (-0.33, -2.01, 2.07); Li (-3.03, -1.02, -1.17); N (1.13, -0.89, 1.65); C (-2.13, -2.29, 1.15); N (-0.69, 0.89, -2.01); N (-2.96, -2.14, 0.35)

Neighbours:
C: 3 with 1 Li and 1 N
Li: 3 with 1 C and 1 N
N: 3 with 1 C and 1 Li

Isomer B (Å):
9
C3Li3N3
N      -2.919      0.520      0.509
N      -0.168      0.067      1.832
Li      1.783     -0.017     -0.631
N       0.071      0.292     -1.890
C       0.771     -0.008      1.143
C       1.031      0.214     -2.562
C      -3.765      0.575      1.322
Li     -1.329      0.385     -0.568
Li     -1.977      0.266      2.385

Neighbours:
C: 2 with 1 N, 1 with 1 Li and 1 N
Li: 2 with 2 N, 1 with 1 C and 1 N
N: 2 with 1 C and 2 Li, 1 with 1 C and 1 Li

Isomer C (Å):
9
C3Li3N3
C       1.274     -0.107     -0.776
Li     -0.449     -1.598     -0.017
N       1.294      1.066     -0.667
N      -1.977      0.299     -2.028
Li     -0.355      1.254     -1.842
C      -1.722     -0.626     -1.356
C       0.304     -0.571      2.170
Li      1.309      0.951      1.349
N      -0.284     -1.555      1.943

Neighbours:
C: 2 with 1 N, 1 with 1 Li and 1 N
Li: 1 with 1 N, 1 with 2 N, 1 with 1 C and 1 N
N: 2 with 1 C and 1 Li, 1 with 1 C and 2 Li